Conformers, computed (isolated molecules, atoms numbered as in the SMILES, hydrogens last, ±0.004 eV):

CC[C@@H]1O[C@H]1[SiH3]

conformer	shape	ΔE (eV)
1	C1-C2-C3-O4 -76°	0.000
2	C1-C2-C3-O4 160°	0.007
3	C1-C2-C3-O4 48°	0.026

CC[C@@H]1O[C@H]1c1ccc(N)cc1

conformer	shape	ΔE (eV)
1	C1-C2-C3-O4 -75°; O4-C5-C6-C7 -160°; C8-C9-N10-H22 -27°	0.000
2	C1-C2-C3-O4 163°; O4-C5-C6-C7 22°; C8-C9-N10-H22 27°	0.008
3	C1-C2-C3-O4 48°; O4-C5-C6-C7 -161°; C8-C9-N10-H22 -28°	0.024

CC[C@@H]1O[C@@H]1c1ccccc1

conformer	shape	ΔE (eV)
1	C1-C2-C3-O4 163°; O4-C5-C6-C7 -179°	0.000
2	C1-C2-C3-O4 -74°; O4-C5-C6-C7 180°	0.007

CC[C@@H]1O[C@H]1c1ccccc1

conformer	shape	ΔE (eV)
1	C1-C2-C3-O4 -75°; O4-C5-C6-C7 -160°	0.000
2	C1-C2-C3-O4 161°; O4-C5-C6-C7 19°	0.008
3	C1-C2-C3-O4 48°; O4-C5-C6-C7 -162°	0.022

CC[C@@H]1O[C@H]1c1ccncc1

conformer	shape	ΔE (eV)
1	C1-C2-C3-O4 -75°; O4-C5-C6-C7 -164°	0.000
2	C1-C2-C3-O4 161°; O4-C5-C6-C7 -164°	0.008
3	C1-C2-C3-O4 48°; O4-C5-C6-C7 17°	0.022

CN(C)[C@@H]1O[C@H]1C(F)F

conformer	shape	ΔE (eV)
1	C1-N2-C4-O5 -79°; O5-C6-C7-F8 -82°	0.000
2	C1-N2-C4-O5 -77°; O5-C6-C7-F8 173°	0.067
3	C1-N2-C4-O5 50°; O5-C6-C7-F8 176°	0.074
4	C1-N2-C4-O5 161°; O5-C6-C7-F8 45°	0.111